**Vibrations (computed, isolated molecules, harmonic)**

**c1snc2c1COCC2, C6H7NOS**

Frequencies (harmonic, cm-1): 109, 187, 283, 344, 356, 433, 485, 505, 597, 673, 700, 786, 794, 832, 862, 879, 953, 1004, 1029, 1094, 1126, 1168, 1208, 1228, 1259, 1317, 1353, 1359, 1404, 1426, 1468, 1475, 1501, 1511, 1580, 2988, 2995, 3056, 3107, 3110, 3122, 3237
Zero-point energy: 328 kJ/mol
Entropy at 298.15 K (vibrations below 60 cm^-1 counted as 60): 351.8 J/(mol K)
Rotational constants (GHz): 3.414, 1.115, 0.866

**c1snc2c1OCCC2, C6H7NOS**

Frequencies (harmonic, cm-1): 105, 193, 306, 322, 378, 432, 500, 506, 589, 652, 688, 770, 781, 828, 860, 882, 894, 962, 1005, 1082, 1105, 1179, 1200, 1219, 1244, 1307, 1350, 1378, 1402, 1409, 1477, 1488, 1492, 1516, 1597, 3017, 3043, 3053, 3103, 3111, 3131, 3258
Zero-point energy: 328 kJ/mol
Entropy at 298.15 K (vibrations below 60 cm^-1 counted as 60): 351.7 J/(mol K)
Rotational constants (GHz): 3.336, 1.156, 0.885